Geometry (calculated, isolated molecules, Å, at the energy minimum)

40
C16H19F3SSi
H 1.748 2.452 1.561
C 1.792 0.675 -2.598
C 1.574 1.681 -0.409
C 0.766 3.935 0.347
C -1.585 -3.475 1.717
C 0.712 -1.473 -3.095
C 0.225 -1.263 2.634
H 0.968 4.772 1.014
C -2.568 -0.662 1.395
F -1.641 1.427 1.965
C 0.827 0.598 -0.007
C 1.011 -0.428 -2.188
H 0.010 -1.834 3.539
H -0.327 -3.332 -3.368
H -2.427 -3.795 1.109
H 2.165 0.690 -3.614
Si -1.021 -1.744 1.320
F -3.633 1.417 1.075
H 1.100 -1.425 -4.103
H -1.988 0.970 0.061
F -1.340 -3.605 -1.088
H 3.270 2.677 -3.475
H -0.233 3.558 0.565
H 0.461 0.602 1.008
C -0.299 -1.596 -0.426
C -0.068 -2.523 -2.701
H -3.294 -1.096 0.703
C 2.072 1.711 -1.740
H 0.186 -0.208 2.897
H 2.808 3.228 0.402
C -0.556 -2.545 -1.383
H 1.243 -1.502 2.324
H -3.003 -0.719 2.397
C 1.802 2.826 0.538
H -0.779 -4.195 1.580
H 0.776 4.306 -0.677
S 3.047 3.101 -2.227
H -1.885 -3.503 2.767
C -2.425 0.786 1.042
C 0.511 -0.487 -0.859
SMILES: CCc1cc2c([Si](C)(C)CC(F)F)c(F)ccc2cc1S